Calculated geometry (gas phase, Å, at the energy minimum)

53
C15H29F2N3O2S2
H -2.558 1.753 1.694
H 1.668 -4.055 -0.113
C 0.334 0.419 0.443
H 0.308 -2.043 -1.024
S 2.664 1.752 -0.262
H -1.336 0.815 -1.487
H 3.786 -3.260 0.883
O 2.792 1.826 1.167
C -2.683 -0.267 0.973
H 1.220 -3.764 -2.528
H -2.128 -0.817 0.206
N -0.181 2.704 1.022
H -1.624 3.703 2.052
H 2.720 3.778 -1.113
F -3.532 -2.357 1.683
C -1.371 1.733 -0.895
H 2.708 -2.849 -2.713
C -1.865 0.941 1.472
H 3.028 -4.651 -1.050
C -2.857 -1.254 2.105
H -3.533 0.108 -1.700
C 3.399 -2.786 -0.020
H -3.388 -0.847 2.967
C 1.405 0.518 -0.648
H -0.746 2.467 -1.402
N -1.126 3.763 1.171
H 0.287 2.490 1.897
H 1.287 3.460 -0.232
H -4.656 -0.784 0.297
H 4.262 -2.542 -0.646
H 0.830 0.393 1.415
O 3.833 1.507 -1.051
H -4.560 0.781 1.101
C -3.971 0.787 -0.964
H 1.851 -1.735 1.032
H -0.611 4.633 1.172
C -0.792 1.468 0.504
H -4.976 1.033 -1.309
H 0.780 -1.311 -2.554
H 0.985 0.864 -1.593
F -1.640 -1.692 2.534
C 2.484 -3.746 -0.773
S -3.069 2.350 -1.006
H -0.138 -0.555 0.323
H 2.941 -0.621 -1.581
N 1.991 3.116 -0.883
C 2.667 -1.497 0.343
H 3.339 -0.814 0.865
C 1.899 -3.082 -2.014
C -4.048 0.116 0.400
C 1.169 -1.792 -1.652
H -1.349 0.677 2.399
C 2.103 -0.832 -0.912
SMILES: NN[C@]1(C[C@H](C2CCCCC2)S(N)(=O)=O)CSCC[C@H](C(F)F)C1

53
C15H29F2N3O2S2
C 0.438 3.135 -2.506
H -1.194 1.754 3.563
H -1.222 -3.435 2.406
C -0.189 -0.667 0.938
H 3.688 -1.361 -0.449
C 2.897 -3.333 -0.774
F -1.532 0.154 -3.880
C -0.992 2.616 -2.554
C -0.892 1.922 0.667
H 0.336 -3.419 0.340
H 3.206 -3.166 1.345
H -3.098 0.768 -2.818
H 0.860 -3.142 2.006
H -0.821 3.972 -0.014
H 1.026 1.002 0.502
C 1.568 -1.201 -0.756
O -2.229 -0.351 2.552
H -2.482 1.615 1.879
C -1.835 1.473 -0.449
H -1.664 3.362 -2.129
H 3.182 -1.652 -2.104
H -1.597 3.332 3.446
C 1.128 -1.442 0.696
H 0.420 1.040 2.122
S -1.082 -1.202 2.391
C 1.104 -2.950 0.961
H -2.329 0.556 -0.124
N -1.808 2.357 1.740
N -1.119 2.578 2.974
S 1.245 3.074 -0.881
C -0.116 3.205 0.300
F -2.211 -0.845 -2.066
H 1.617 -0.133 -0.973
O -0.153 -1.347 3.470
H -2.704 -2.671 2.179
H -0.879 -0.869 0.117
C -1.207 1.278 -1.831
C 0.126 0.836 1.090
H 0.356 3.561 1.217
H 1.875 -1.005 1.367
H 2.414 -4.656 0.866
H -2.619 2.231 -0.529
N -1.714 -2.664 1.979
H 0.807 -1.630 -1.418
H -1.259 2.522 -3.608
C 2.461 -3.585 0.662
H -0.253 0.751 -1.748
H 1.075 2.527 -3.149
H 3.879 -3.772 -0.956
C 2.918 -1.838 -1.062
C -2.091 0.378 -2.659
H 2.196 -3.822 -1.456
H 0.467 4.157 -2.880
SMILES: NN[C@]1(C[C@@H](C2CCCCC2)S(N)(=O)=O)CSCC[C@H](C(F)F)C1

39
C11H20BrN3O4
N 0.032 -1.115 -3.467
H 0.118 -1.802 -2.724
O -3.847 0.681 -1.675
C -1.878 0.980 -3.127
N -1.101 -0.182 -1.072
C 2.207 -0.531 3.817
H 3.190 -2.221 4.766
H 0.616 -2.806 3.253
O 0.853 -0.394 1.852
O 1.657 -0.252 -0.250
C 2.187 -1.923 4.468
H 2.904 -0.349 1.703
C -0.643 1.883 -0.059
H -1.306 0.094 1.006
H 1.346 0.070 4.097
H -1.657 2.246 0.079
H 1.539 -1.972 5.339
H -3.772 1.975 -3.293
H -2.110 -0.251 -1.039
H -1.512 1.644 -3.913
O 2.271 -2.204 2.160
C 2.151 -0.830 2.317
H 1.173 0.076 -2.321
H 3.106 0.028 4.064
H -4.266 0.035 -2.248
N 0.395 0.178 -2.966
H 2.063 -3.831 3.369
C 1.706 -2.807 3.328
H -2.871 2.434 -1.859
H -2.135 0.037 -3.611
C -0.182 2.011 -1.501
H 0.693 -1.343 -4.195
H 0.906 2.034 -1.544
C -3.120 1.592 -2.505
C -0.637 0.368 0.194
C -0.704 0.727 -2.184
C 0.754 -0.134 0.540
Br 0.427 2.939 1.178
H -0.556 2.916 -1.974
SMILES: NN[C@]1(CCO)C[C@H](Br)[C@H](C(=O)O[C@H]2CCCO2)N1

39
C10H16N4O7S2
H 4.990 -1.805 2.628
S -0.954 -1.720 1.494
H -0.747 -1.896 2.805
O 0.306 1.981 3.322
C 2.027 -0.908 2.081
H -1.874 1.832 -2.568
C -0.225 -0.043 1.464
H -3.583 0.888 -1.730
C -1.027 0.540 -1.098
H 1.866 -1.691 1.352
H 0.147 2.582 0.749
H -0.432 2.491 -1.800
N -0.912 -2.750 -1.809
O -2.159 2.558 -0.631
H -1.657 -2.358 -1.237
O 1.835 2.067 -0.233
O 4.153 -1.816 2.146
N 0.876 -0.440 -0.801
C -1.350 1.930 -1.613
C 3.338 -0.949 2.774
C 0.077 0.463 0.033
H 2.076 1.172 3.855
H -0.927 0.656 1.918
N -3.354 -0.094 -1.617
C 1.054 0.000 2.278
H -2.359 3.452 -0.914
H -3.135 -0.490 -2.523
C 1.174 1.138 3.240
C 0.040 -0.173 -1.974
N -2.209 -0.258 -0.786
C 0.734 1.830 0.201
O 0.800 -2.140 -3.466
O -1.524 -1.273 -3.693
H -2.513 -0.063 0.157
H 0.487 0.482 -2.727
O 3.671 -0.335 3.756
H 1.837 -0.130 -0.905
S -0.405 -1.648 -2.884
H -0.143 -3.080 -1.241
SMILES: NN[C@]1(CO)[C@H](S(N)(=O)=O)N[C@]1(C=O)[C@@H](S)/C(C=O)=C/C(=O)O

39
C10H16N4O7S2
H -2.488 1.398 0.133
H 1.102 0.177 -2.592
H -1.820 1.688 -4.840
H 1.637 -3.089 -0.920
H 2.104 0.086 -0.452
C 0.153 1.710 0.649
H -0.516 2.554 0.843
H 0.324 1.190 1.594
O -2.712 0.420 -2.920
N 0.177 0.077 -2.197
O 1.357 2.215 0.111
H 0.363 -2.994 4.845
H 2.097 1.847 0.613
H -0.054 -2.293 1.515
O -2.628 2.697 -1.892
S 2.433 -2.058 -1.226
H -2.016 0.530 2.152
C 0.963 -1.957 3.417
C -0.600 0.791 -0.317
C -0.823 -1.699 -0.950
C 2.864 -0.459 1.840
C 0.800 -1.809 1.958
N -1.476 2.228 -4.060
H 0.103 2.220 -1.862
N -1.958 0.533 0.119
O -0.613 -2.801 -0.498
C 0.128 -0.511 -0.830
H -2.789 -0.709 1.415
H -1.643 3.219 -4.149
H 3.409 -1.043 2.586
S -2.016 1.629 -2.631
C 1.652 -1.083 1.219
N -1.961 -0.131 1.384
H -1.712 -1.477 -1.555
C 1.515 -0.809 -0.258
C -0.478 1.303 -1.775
O 0.213 -2.967 3.892
O 1.654 -1.266 4.129
O 3.255 0.644 1.512
SMILES: NN[C@]1(CO)[C@H](S(N)(=O)=O)N[C@@]1(C=O)[C@H](S)/C(C=O)=C/C(=O)O

37
C10H16N8O2S
H -1.599 4.157 0.584
N 0.427 -1.120 -2.079
C -0.933 -1.079 -0.065
H 1.668 -0.725 1.009
H -1.053 -2.097 -0.434
N -0.430 1.583 -1.717
H 1.194 -0.673 -2.570
N -3.288 3.089 1.186
H -1.780 -0.530 -0.477
S 0.434 1.807 0.913
H -0.777 -1.718 -3.520
O 2.733 -0.785 -0.751
H -1.388 1.496 -1.394
H -0.106 -0.626 1.914
H -3.125 -0.809 1.682
H -1.043 -2.095 1.843
C 3.860 -1.211 -0.226
C 0.475 0.995 -0.764
C -2.251 1.112 1.587
C -0.994 -1.071 1.475
H -0.243 2.575 -1.793
H -4.318 1.460 1.835
O 5.366 -2.065 0.947
C -1.286 2.012 1.150
C 0.350 -0.551 -0.725
C 1.552 -1.131 0.006
N 4.009 -1.904 0.864
C -2.206 -0.318 2.016
C -1.998 3.215 0.921
H 1.492 1.221 -1.088
N 5.060 -0.924 -0.843
H -2.202 -0.364 3.107
N 5.958 -1.438 -0.134
H 1.470 -2.217 0.047
N -3.410 1.804 1.579
H -0.831 -0.084 -3.266
N -0.787 -0.993 -2.819
SMILES: NN[C@]1(COc2nnon2)CCCc2[nH]ncc2S[C@@H]1N